**Proton affinities of O=C1CCC(C2CC2)CC1F (calculated, gas phase, 298.15 K, from a machine-learned potential, ±0.02 eV)**

| ion formed | atom | proton affinity (eV) |
| --- | --- | --- |
| [OH+]=C1CCC(C2CC2)CC1F | O | 8.674 |